# Computed bond lengths and angles (isolated molecules, atoms numbered as in the SMILES, hydrogens last)

## CN(C)CC(=O)Nc1cccc(C(=O)O)c1

| bond | length (Å) |
| --- | --- |
| C1-N2 | 1.457 |
| N2-C3 | 1.455 |
| N2-C4 | 1.453 |
| C4-C5 | 1.524 |
| C5=O6 | 1.216 |
| C5-N7 | 1.361 |
| N7-C8 | 1.400 |
| C8:C9 | 1.398 |
| C9:C10 | 1.391 |
| C10:C11 | 1.388 |
| C11:C12 | 1.394 |
| C12-C13 | 1.483 |
| C13=O14 | 1.206 |
| C13-O15 | 1.349 |
| C12:C16 | 1.390 |
| C16:C8 | 1.393 |

| angle | value (degrees) |
| --- | --- |
| C1-N2-C3 | 110.2 |
| C1-N2-C4 | 110.3 |
| C3-N2-C4 | 111.2 |
| N2-C4-C5 | 113.3 |
| C4-C5-O6 | 121.3 |
| C4-C5-N7 | 112.8 |
| O6-C5-N7 | 125.8 |
| C5-N7-C8 | 128.7 |
| N7-C8-C9 | 123.2 |
| N7-C8-C16 | 117.2 |
| C9-C8-C16 | 119.6 |
| C8-C9-C10 | 119.4 |
| C9-C10-C11 | 121.4 |
| C10-C11-C12 | 118.9 |

## N[C@]1(CO)C[C@H]([C@H](F)N2CCC2)[C@H](Cl)O1

| bond | length (Å) |
| --- | --- |
| N1-C2 | 1.433 |
| C2-C3 | 1.521 |
| C3-O4 | 1.408 |
| C2-C5 | 1.532 |
| C5-C6 | 1.524 |
| C6-C7 | 1.507 |
| C7-F8 | 1.421 |
| C7-N9 | 1.404 |
| N9-C10 | 1.479 |
| C10-C11 | 1.540 |
| C11-C12 | 1.540 |
| C6-C13 | 1.520 |
| C13-Cl14 | 1.835 |
| C13-O15 | 1.375 |
| O15-C2 | 1.460 |
| C12-N9 | 1.482 |

| angle | value (degrees) |
| --- | --- |
| N1-C2-C3 | 108.1 |
| N1-C2-C5 | 111.7 |
| N1-C2-O15 | 112.8 |
| C3-C2-C5 | 113.4 |
| C3-C2-O15 | 105.2 |
| C5-C2-O15 | 105.5 |
| C2-C3-O4 | 111.1 |
| C2-C5-C6 | 103.4 |
| C5-C6-C7 | 115.2 |
| C5-C6-C13 | 101.2 |
| C7-C6-C13 | 116.8 |
| C6-C7-F8 | 106.3 |
| C6-C7-N9 | 111.4 |
| F8-C7-N9 | 112.1 |

## N[C@]1(CO)C[C@@H]([C@H](F)N2CCC2)[C@H](Cl)O1

| bond | length (Å) |
| --- | --- |
| N1-C2 | 1.431 |
| C2-C3 | 1.523 |
| C3-O4 | 1.403 |
| C2-C5 | 1.538 |
| C5-C6 | 1.535 |
| C6-C7 | 1.523 |
| C7-F8 | 1.408 |
| C7-N9 | 1.419 |
| N9-C10 | 1.493 |
| C10-C11 | 1.538 |
| C11-C12 | 1.537 |
| C6-C13 | 1.522 |
| C13-Cl14 | 1.839 |
| C13-O15 | 1.370 |
| O15-C2 | 1.471 |
| C12-N9 | 1.485 |

| angle | value (degrees) |
| --- | --- |
| N1-C2-C3 | 107.8 |
| N1-C2-C5 | 111.5 |
| N1-C2-O15 | 112.4 |
| C3-C2-C5 | 115.2 |
| C3-C2-O15 | 106.0 |
| C5-C2-O15 | 103.9 |
| C2-C3-O4 | 115.0 |
| C2-C5-C6 | 106.2 |
| C5-C6-C7 | 113.3 |
| C5-C6-C13 | 102.0 |
| C7-C6-C13 | 112.2 |
| C6-C7-F8 | 107.0 |
| C6-C7-N9 | 116.1 |
| F8-C7-N9 | 110.8 |

## N[C@]1(CO)C[C@@H]([C@H](F)N2CCC2)[C@@H](Cl)O1

| bond | length (Å) |
| --- | --- |
| N1-C2 | 1.423 |
| C2-C3 | 1.520 |
| C3-O4 | 1.413 |
| C2-C5 | 1.532 |
| C5-C6 | 1.524 |
| C6-C7 | 1.508 |
| C7-F8 | 1.421 |
| C7-N9 | 1.405 |
| N9-C10 | 1.483 |
| C10-C11 | 1.540 |
| C11-C12 | 1.539 |
| C6-C13 | 1.520 |
| C13-Cl14 | 1.833 |
| C13-O15 | 1.374 |
| O15-C2 | 1.481 |
| C12-N9 | 1.480 |

| angle | value (degrees) |
| --- | --- |
| N1-C2-C3 | 109.2 |
| N1-C2-C5 | 113.0 |
| N1-C2-O15 | 110.2 |
| C3-C2-C5 | 113.4 |
| C3-C2-O15 | 106.3 |
| C5-C2-O15 | 104.4 |
| C2-C3-O4 | 111.0 |
| C2-C5-C6 | 103.8 |
| C5-C6-C7 | 115.9 |
| C5-C6-C13 | 101.4 |
| C7-C6-C13 | 116.3 |
| C6-C7-F8 | 106.3 |
| C6-C7-N9 | 111.4 |
| F8-C7-N9 | 112.0 |

## C=C(C)[C@H]1C(=O)NC(=O)[C@H]1C(=O)OC

| bond | length (Å) |
| --- | --- |
| C1=C2 | 1.333 |
| C2-C3 | 1.500 |
| C2-C4 | 1.506 |
| C4-C5 | 1.525 |
| C5=O6 | 1.202 |
| C5-N7 | 1.386 |
| N7-C8 | 1.379 |
| C8=O9 | 1.202 |
| C8-C10 | 1.524 |
| C10-C11 | 1.515 |
| C11=O12 | 1.201 |
| C11-O13 | 1.337 |
| O13-C14 | 1.434 |
| C10-C4 | 1.553 |

| angle | value (degrees) |
| --- | --- |
| C1-C2-C3 | 122.7 |
| C1-C2-C4 | 123.0 |
| C3-C2-C4 | 114.3 |
| C2-C4-C5 | 117.3 |
| C2-C4-C10 | 115.1 |
| C5-C4-C10 | 103.8 |
| C4-C5-O6 | 128.2 |
| C4-C5-N7 | 107.0 |
| O6-C5-N7 | 124.7 |
| C5-N7-C8 | 115.0 |
| N7-C8-O9 | 125.8 |
| N7-C8-C10 | 107.2 |
| O9-C8-C10 | 127.0 |
| C8-C10-C11 | 110.1 |

## C=C(C)[C@H]1C(=O)NC(=O)[C@@H]1C(=O)OC

| bond | length (Å) |
| --- | --- |
| C1=C2 | 1.334 |
| C2-C3 | 1.499 |
| C2-C4 | 1.504 |
| C4-C5 | 1.523 |
| C5=O6 | 1.202 |
| C5-N7 | 1.388 |
| N7-C8 | 1.380 |
| C8=O9 | 1.202 |
| C8-C10 | 1.531 |
| C10-C11 | 1.511 |
| C11=O12 | 1.204 |
| C11-O13 | 1.331 |
| O13-C14 | 1.435 |
| C10-C4 | 1.533 |

| angle | value (degrees) |
| --- | --- |
| C1-C2-C3 | 122.8 |
| C1-C2-C4 | 120.0 |
| C3-C2-C4 | 117.2 |
| C2-C4-C5 | 114.0 |
| C2-C4-C10 | 115.0 |
| C5-C4-C10 | 104.1 |
| C4-C5-O6 | 127.8 |
| C4-C5-N7 | 107.2 |
| O6-C5-N7 | 124.9 |
| C5-N7-C8 | 114.8 |
| N7-C8-O9 | 125.9 |
| N7-C8-C10 | 106.5 |
| O9-C8-C10 | 127.6 |
| C8-C10-C11 | 110.2 |